Relaxed molecules, calculated positions (Å). Atoms in the order of the SMILES, hydrogens last

{"atoms": ["O", "C", "N", "C", "O", "C", "F", "C", "Si", "H", "H", "H", "H", "H", "H"],
 "positions": [[0.728, 0.401, 2.354], [0.707, 0.329, 1.153], [1.316, 1.239, 0.297], [1.198, 0.934, -1.043], [1.576, 1.602, -1.965], [0.502, -0.43, -1.119], [-0.531, -0.356, -2.032], [0.022, -0.712, 0.298], [-1.863, -0.576, 0.514], [1.777, 2.07, 0.632], [1.208, -1.172, -1.487], [0.312, -1.7, 0.657], [-2.287, 0.782, 0.135], [-2.148, -0.826, 1.935], [-2.515, -1.588, -0.329]]}

Bonds of each atom but hydrogen, with their lengths:
O1: C2 1.203
C2: O1 1.203, N3 1.390, C8 1.511
N3: C2 1.390, C4 1.379, H10 1.008
C4: N3 1.379, O5 1.200, C6 1.533
O5: C4 1.200
C6: C4 1.533, F7 1.381, C8 1.522, H11 1.088
F7: C6 1.381
C8: C2 1.511, C6 1.522, Si9 1.902, H12 1.090
Si9: C8 1.902, H13 1.472, H14 1.471, H15 1.470

Double bonds: O1=C2, C4=O5

SMILES: O=C1NC(=O)[C@H](F)[C@@H]1[SiH3]

---

{"atoms": ["C", "C", "C", "N", "C", "C", "O", "S", "C", "C", "Br", "H", "H", "H", "H", "H", "H", "H", "H", "H", "H"],
 "positions": [[-2.614, -1.465, -2.036], [-2.199, -0.825, -0.946], [-0.756, -0.684, -0.584], [-0.413, 0.67, -0.253], [0.828, 1.172, -0.549], [1.149, 2.504, 0.074], [1.613, 0.578, -1.264], [-0.457, -1.828, 0.838], [1.194, -1.361, 1.216], [1.484, -0.879, 2.422], [3.244, -0.433, 2.919], [-3.665, -1.564, -2.262], [-1.907, -1.907, -2.726], [-2.915, -0.393, -0.255], [-0.109, -0.986, -1.402], [-0.94, 1.12, 0.477], [1.875, 2.34, 0.869], [0.274, 3.003, 0.486], [1.61, 3.139, -0.678], [1.95, -1.483, 0.453], [0.752, -0.72, 3.198]]}

Bonds of each atom but hydrogen, with their lengths:
C1: C2 1.330, H12 1.080, H13 1.082
C2: C1 1.330, C3 1.494, H14 1.085
C3: C2 1.494, N4 1.435, S8 1.849, H15 1.086
N4: C3 1.435, C5 1.371, H16 1.007
C5: N4 1.371, C6 1.505, O7 1.217
C6: C5 1.505, H17 1.089, H18 1.088, H19 1.087
O7: C5 1.217
S8: C3 1.849, C9 1.757
C9: S8 1.757, C10 1.331, H20 1.081
C10: C9 1.331, Br11 1.882, H21 1.079
Br11: C10 1.882

Double bonds: C1=C2, C5=O7, C9=C10

SMILES: C=C[C@@H](NC(C)=O)S/C=C/Br